Computed bond dissociation enthalpies (gas phase, 298.15 K, ±0.03 eV)

NCc1cccc2ccc(Br)cc12:

bond,radicals formed,bond dissociation enthalpy (eV)
C-N,[NH2] (amino radical) + [CH2]c1cccc2ccc(Br)cc12,3.125
C-H,N[CH]c1cccc2ccc(Br)cc12 + [H] (hydrogen atom),3.439
C-Br,NCc1cccc2cc[c]cc12 + [Br] (bromine atom),3.574
C-C,[CH2]N + Brc1ccc2ccc[c]c2c1,4.147
N-H,[NH]Cc1cccc2ccc(Br)cc12 + [H] (hydrogen atom),4.339
C-H,NCc1[c]ccc2ccc(Br)cc12 + [H] (hydrogen atom),4.885
C-H,NCc1cccc2ccc(Br)[c]c12 + [H] (hydrogen atom),4.893
C-H,NCc1c[c]cc2ccc(Br)cc12 + [H] (hydrogen atom),4.897
C-H,NCc1cccc2[c]cc(Br)cc12 + [H] (hydrogen atom),4.902
C-H,NCc1cc[c]c2ccc(Br)cc12 + [H] (hydrogen atom),4.912
C-H,NCc1cccc2c[c]c(Br)cc12 + [H] (hydrogen atom),4.947

NCc1cccc2ccc(C(F)(F)F)cc12:

bond,radicals formed,bond dissociation enthalpy (eV)
C-N,[NH2] (amino radical) + [CH2]c1cccc2ccc(C(F)(F)F)cc12,3.133
C-H,N[CH]c1cccc2ccc(C(F)(F)F)cc12 + [H] (hydrogen atom),3.435
C-C,[CH2]N + FC(F)(F)c1ccc2ccc[c]c2c1,4.152
N-H,[NH]Cc1cccc2ccc(C(F)(F)F)cc12 + [H] (hydrogen atom),4.373
C-C,NCc1cccc2cc[c]cc12 + F[C](F)F,4.822
C-H,NCc1[c]ccc2ccc(C(F)(F)F)cc12 + [H] (hydrogen atom),4.890
C-H,NCc1c[c]cc2ccc(C(F)(F)F)cc12 + [H] (hydrogen atom),4.893
C-H,NCc1cccc2ccc(C(F)(F)F)[c]c12 + [H] (hydrogen atom),4.917
C-H,NCc1cc[c]c2ccc(C(F)(F)F)cc12 + [H] (hydrogen atom),4.917
C-H,NCc1cccc2[c]cc(C(F)(F)F)cc12 + [H] (hydrogen atom),4.920
C-H,NCc1cccc2c[c]c(C(F)(F)F)cc12 + [H] (hydrogen atom),4.950
C-F,NCc1cccc2ccc([C](F)F)cc12 + [F] (fluorine atom),5.142

NCc1cccc2ccc(C(N)=O)cc12:

bond,radicals formed,bond dissociation enthalpy (eV)
C-N,[NH2] (amino radical) + [CH2]c1cccc2ccc(C(N)=O)cc12,3.159
C-H,N[CH]c1cccc2ccc(C(N)=O)cc12 + [H] (hydrogen atom),3.457
C-C,[CH2]N + NC(=O)c1ccc2ccc[c]c2c1,4.173
C-N,NCc1cccc2ccc([C]=O)cc12 + [NH2] (amino radical),4.267
N-H,[NH]Cc1cccc2ccc(C(N)=O)cc12 + [H] (hydrogen atom),4.347
C-C,NCc1cccc2cc[c]cc12 + N[C]=O,4.416
C-H,NCc1cccc2ccc(C(N)=O)[c]c12 + [H] (hydrogen atom),4.797
N-H,[NH]C(=O)c1ccc2cccc(CN)c2c1 + [H] (hydrogen atom),4.817
C-H,NCc1cccc2c[c]c(C(N)=O)cc12 + [H] (hydrogen atom),4.857
C-H,NCc1[c]ccc2ccc(C(N)=O)cc12 + [H] (hydrogen atom),4.887
C-H,NCc1c[c]cc2ccc(C(N)=O)cc12 + [H] (hydrogen atom),4.892
C-H,NCc1cccc2[c]cc(C(N)=O)cc12 + [H] (hydrogen atom),4.902
C-H,NCc1cc[c]c2ccc(C(N)=O)cc12 + [H] (hydrogen atom),4.914

NCc1cccc2ccc(F)cc12:

bond,radicals formed,bond dissociation enthalpy (eV)
C-N,[NH2] (amino radical) + [CH2]c1cccc2ccc(F)cc12,3.125
C-H,N[CH]c1cccc2ccc(F)cc12 + [H] (hydrogen atom),3.445
C-C,[CH2]N + Fc1ccc2ccc[c]c2c1,4.144
N-H,[NH]Cc1cccc2ccc(F)cc12 + [H] (hydrogen atom),4.340
C-H,NCc1[c]ccc2ccc(F)cc12 + [H] (hydrogen atom),4.883
C-H,NCc1c[c]cc2ccc(F)cc12 + [H] (hydrogen atom),4.898
C-H,NCc1cc[c]c2ccc(F)cc12 + [H] (hydrogen atom),4.907
C-H,NCc1cccc2[c]cc(F)cc12 + [H] (hydrogen atom),4.914
C-H,NCc1cccc2ccc(F)[c]c12 + [H] (hydrogen atom),4.961
C-H,NCc1cccc2c[c]c(F)cc12 + [H] (hydrogen atom),4.990
C-F,NCc1cccc2cc[c]cc12 + [F] (fluorine atom),5.494

NCc1cccc2ccc(S)cc12:

bond,radicals formed,bond dissociation enthalpy (eV)
C-N,[NH2] (amino radical) + [CH2]c1cccc2ccc(S)cc12,3.125
C-H,N[CH]c1cccc2ccc(S)cc12 + [H] (hydrogen atom),3.452
S-H,NCc1cccc2ccc([S])cc12 + [H] (hydrogen atom),3.455
C-S,NCc1cccc2cc[c]cc12 + [SH] (sulfanyl radical),3.822
C-C,[CH2]N + Sc1ccc2ccc[c]c2c1,4.140
N-H,[NH]Cc1cccc2ccc(S)cc12 + [H] (hydrogen atom),4.336
C-H,NCc1cccc2ccc(S)[c]c12 + [H] (hydrogen atom),4.847
C-H,NCc1[c]ccc2ccc(S)cc12 + [H] (hydrogen atom),4.878
C-H,NCc1c[c]cc2ccc(S)cc12 + [H] (hydrogen atom),4.896
C-H,NCc1cccc2[c]cc(S)cc12 + [H] (hydrogen atom),4.900
C-H,NCc1cc[c]c2ccc(S)cc12 + [H] (hydrogen atom),4.906
C-H,NCc1cccc2c[c]c(S)cc12 + [H] (hydrogen atom),4.910

Nc1ccc2cccc(-c3ccccc3)c2c1:

bond,radicals formed,bond dissociation enthalpy (eV)
N-H,[NH]c1ccc2cccc(-c3ccccc3)c2c1 + [H] (hydrogen atom),3.877
C-N,[NH2] (amino radical) + [c]1ccc2cccc(-c3ccccc3)c2c1,4.531
C-H,Nc1ccc2cccc(-c3c[c]ccc3)c2c1 + [H] (hydrogen atom),4.874
C-H,Nc1ccc2cccc(-c3[c]cccc3)c2c1 + [H] (hydrogen atom),4.884
C-H,Nc1ccc2cccc(-c3cc[c]cc3)c2c1 + [H] (hydrogen atom),4.890
C-H,Nc1ccc2cc[c]c(-c3ccccc3)c2c1 + [H] (hydrogen atom),4.890
C-H,Nc1[c]c2c(-c3ccccc3)cccc2cc1 + [H] (hydrogen atom),4.892
C-H,Nc1c[c]c2cccc(-c3ccccc3)c2c1 + [H] (hydrogen atom),4.897
C-H,Nc1ccc2c[c]cc(-c3ccccc3)c2c1 + [H] (hydrogen atom),4.897
C-H,Nc1ccc2[c]ccc(-c3ccccc3)c2c1 + [H] (hydrogen atom),4.899
C-H,Nc1[c]cc2cccc(-c3ccccc3)c2c1 + [H] (hydrogen atom),4.905
C-C,Nc1ccc2ccc[c]c2c1 + [c]1ccccc1 (phenyl radical),5.084